Computed positions (Å), relaxed molecules. Atoms in the order of the SMILES, hydrogens last

atom x y z
C1 2.670 0.524 -0.315
C2 1.540 1.352 0.227
C3 1.500 -0.142 0.357
C4 0.570 -0.956 -0.477
N5 -0.196 -0.249 -1.514
C6 -0.907 -0.866 -0.383
C7 -1.582 0.072 0.548
C8 -3.029 0.011 0.743
O9 -2.136 -0.536 1.719
H10 2.729 0.428 -1.389
H11 3.616 0.538 0.201
H12 1.716 1.928 1.123
H13 0.874 1.795 -0.497
H14 1.681 -0.545 1.344
H15 0.951 -1.934 -0.749
H16 -0.290 -0.829 -2.338
H17 -1.463 -1.776 -0.572
H18 -1.074 1.011 0.724
H19 -3.604 -0.723 0.191
H20 -3.565 0.896 1.060

SMILES: C1CC1[C@@H]1N[C@@H]1[C@H]1CO1

---

atom x y z
C1 -0.522 -3.726 -0.560
C2 -1.287 -2.637 -0.598
C3 -0.935 -1.338 0.052
C4 -0.782 -0.219 -0.989
C5 -0.494 1.099 -0.328
N6 0.617 1.614 0.004
C7 1.844 0.900 -0.251
C8 2.587 0.732 1.050
F9 3.812 0.193 0.805
F10 1.925 -0.143 1.855
O11 -1.645 1.744 -0.054
C12 -1.514 2.978 0.647
H13 -0.816 -4.640 -1.056
H14 0.419 -3.731 -0.024
H15 -2.223 -2.666 -1.147
H16 -0.012 -1.442 0.623
H17 -1.720 -1.046 0.754
H18 -1.708 -0.112 -1.552
H19 0.007 -0.476 -1.692
H20 1.731 -0.094 -0.689
H21 2.479 1.498 -0.907
H22 2.717 1.661 1.599
H23 -2.527 3.340 0.786
H24 -0.927 3.687 0.068
H25 -1.026 2.822 1.607

SMILES: C=CCC/C(=N\CC(F)F)OC

---

atom x y z
C1 1.475 -1.890 -1.233
C2 0.546 -0.948 -1.415
C3 0.078 -0.566 -2.790
C4 -0.106 -0.205 -0.284
C5 0.102 1.318 -0.331
C6 -0.287 1.814 1.074
C7 -0.260 0.573 1.983
C8 -1.633 0.123 2.418
O9 -2.678 0.612 2.066
C10 0.362 -0.548 1.127
H11 1.815 -2.180 -0.250
H12 1.917 -2.399 -2.078
H13 0.319 0.474 -3.010
H14 0.539 -1.194 -3.551
H15 -1.006 -0.665 -2.869
H16 -1.186 -0.391 -0.340
H17 1.157 1.517 -0.532
H18 -0.481 1.798 -1.115
H19 0.402 2.578 1.430
H20 -1.288 2.239 1.077
H21 0.319 0.722 2.897
H22 -1.631 -0.753 3.095
H23 1.450 -0.484 1.179
H24 0.070 -1.548 1.451

SMILES: C=C(C)[C@@H]1CC[C@@H](C=O)C1

---

atom x y z
O1 -1.240 0.935 2.093
C2 -0.396 0.123 1.837
O3 0.074 -0.791 2.689
C4 0.229 -0.019 0.458
N5 -0.744 -0.447 -0.457
C6 -0.259 -1.017 -1.693
O7 0.760 -0.284 -2.332
N8 0.816 1.379 0.154
O9 1.759 1.708 0.848
O10 0.285 2.054 -0.709
H11 -0.395 -0.668 3.525
H12 1.092 -0.676 0.472
H13 -1.477 0.237 -0.569
H14 0.184 -1.987 -1.482
H15 -1.127 -1.158 -2.338
H16 0.439 0.608 -2.496

SMILES: O=C(O)[C@@H](NCO)[N+](=O)[O-]

---

atom x y z
N1 -0.900 -1.186 -2.445
C2 -1.716 -1.154 -1.359
O3 -1.937 -2.149 -0.690
C4 -2.304 0.187 -1.010
Si5 -1.717 0.685 0.712
C6 0.125 0.467 0.853
C7 0.984 1.571 0.835
C8 2.365 1.421 0.913
C9 2.878 0.142 1.010
F10 4.209 -0.017 1.088
C11 2.072 -0.982 1.033
C12 0.695 -0.812 0.955
H13 -0.402 -2.037 -2.631
H14 -0.639 -0.351 -2.931
H15 -3.389 0.084 -0.980
H16 -2.050 0.956 -1.740
H17 -2.033 2.116 0.913
H18 -2.421 -0.131 1.715
H19 0.574 2.571 0.768
H20 3.033 2.269 0.904
H21 2.519 -1.962 1.117
H22 0.056 -1.686 0.967

SMILES: NC(=O)C[SiH2]c1ccc(F)cc1

---

atom x y z
C1 3.203 0.888 3.227
C2 2.289 0.187 2.548
C3 2.527 -0.267 1.192
N4 1.610 -0.925 0.589
O5 2.060 -1.258 -0.705
C6 1.116 -1.874 -1.481
O7 1.432 -2.178 -2.594
C8 -0.263 -2.081 -0.899
C9 -1.049 -0.792 -0.903
C10 -1.274 -0.119 -2.105
C11 -2.003 1.059 -2.129
C12 -2.520 1.576 -0.940
C13 -3.277 2.794 -0.956
N14 -3.888 3.778 -0.965
C15 -2.300 0.911 0.267
C16 -1.564 -0.264 0.279
H17 4.157 1.138 2.785
H18 3.015 1.228 4.233
H19 1.332 -0.064 2.985
H20 3.470 -0.046 0.700
H21 -0.197 -2.475 0.110
H22 -0.741 -2.812 -1.548
H23 -0.871 -0.522 -3.025
H24 -2.177 1.580 -3.059
H25 -2.703 1.318 1.183
H26 -1.381 -0.776 1.213

SMILES: C=C/C=N/OC(=O)Cc1ccc(C#N)cc1